Geometry (calculated, gas phase, Å, at the energy minimum):

28
C9H14O5
C 1.15 2.50 3.03
O 0.43 3.43 0.69
H 0.44 -0.67 -1.80
H -1.50 0.87 -2.60
H 1.23 -3.93 1.07
O 0.72 1.62 1.98
H -1.88 -1.52 -2.10
H -1.66 2.61 -0.86
H 1.02 -4.66 -0.52
O 0.11 -2.21 -0.48
H 0.36 3.19 3.29
C -2.00 0.61 -1.66
C 1.60 -3.93 0.04
O 0.13 -0.04 0.13
H -2.12 1.40 0.34
H 2.65 -4.20 0.02
C 1.41 -2.57 -0.56
H 1.39 1.85 3.86
H 2.03 3.06 2.71
C -0.07 1.31 -0.25
H 0.54 1.55 -1.13
H -2.22 -1.14 -0.40
H -3.07 0.71 -1.83
C -0.19 -0.91 -0.94
C -1.54 1.57 -0.57
C -1.66 -0.83 -1.28
C 0.40 2.24 0.85
O 2.27 -1.90 -1.05

Structure: COC(=O)[C@@H]1CCC[C@H](OC(C)=O)O1

26
C8H14O3S
H 1.44 0.53 0.31
C 0.40 1.57 -1.20
H 0.60 -0.95 -2.22
C 1.56 -2.05 -0.62
O -0.48 -0.19 0.12
C -0.23 -1.32 0.95
C -2.03 -0.27 2.70
H 0.51 -3.33 0.78
H -1.20 3.45 -2.06
S -1.76 -1.78 1.76
H -1.22 -0.11 3.41
H -1.34 4.14 -0.42
C 0.30 -2.48 0.13
H 1.90 -2.84 -1.28
C 1.31 -0.77 -1.40
C 0.71 0.28 -0.48
H 0.50 -1.03 1.71
O 0.85 1.86 -2.28
H -2.12 0.57 2.03
H 2.36 -1.87 0.11
O -0.39 2.37 -0.48
C -0.69 3.62 -1.11
H -2.96 -0.41 3.25
H -0.47 -2.78 -0.58
H 0.22 4.18 -1.29
H 2.23 -0.38 -1.84

Structure: COC(=O)[C@@H]1CCC[C@H](SC)O1

21
C7H11NO2
H 0.34 -2.89 -0.29
H 0.49 -1.16 -2.05
C 2.18 1.00 1.38
C 0.12 -1.85 -0.04
H -0.71 -1.86 0.67
C 1.33 -1.19 0.60
H -0.62 0.98 -1.89
H 2.19 -1.26 -0.06
H -1.22 -1.48 -1.72
H -2.24 2.34 -0.88
O 0.67 0.94 -0.38
H -2.86 1.83 0.71
H -1.19 2.41 0.55
C -0.29 -1.09 -1.29
H 0.20 0.37 1.55
C -1.99 1.85 0.07
H 1.59 -1.65 1.55
O -1.61 0.50 -0.15
N 3.10 1.52 1.84
C 1.02 0.29 0.83
C -0.49 0.38 -0.98

Structure: CO[C@@H]1CCC[C@@H](C#N)O1

23
C7H12O4
C -1.62 -1.85 0.84
C 0.29 2.14 1.74
O -2.70 -2.22 0.48
C -0.69 -1.03 -1.35
H -0.49 1.01 -1.99
O 0.36 -0.53 0.79
H 0.32 -0.15 -3.04
C 1.40 0.32 -1.23
H -0.19 3.11 1.73
O -0.98 -2.38 1.88
H 2.05 0.52 0.84
H -1.50 0.18 0.23
H 1.26 2.22 2.25
H -0.14 -1.92 1.96
C 1.13 0.54 0.24
H -0.33 1.42 2.27
O 0.48 1.76 0.39
C -0.89 -0.72 0.13
H -0.16 -1.98 -1.43
H -1.67 -1.16 -1.81
H 2.05 -0.56 -1.32
C 0.10 0.09 -2.00
H 1.95 1.18 -1.61

Structure: CO[C@@H]1CCC[C@@H](C(=O)O)O1

23
C7H12O4
H -2.56 1.43 1.73
H 1.47 -2.30 -1.07
C 1.15 0.17 1.34
H 0.92 -1.97 1.32
H -2.06 3.13 1.55
H -0.71 0.97 -2.29
H -0.83 -1.58 -0.57
O -0.39 0.43 -0.50
C -0.26 0.51 0.92
O -0.56 1.80 1.31
C 1.30 -1.29 -0.68
C -1.93 2.12 1.16
H -2.23 2.10 0.11
H 1.21 0.22 2.43
H -0.98 -0.20 1.35
C -0.12 -0.87 -1.00
H 1.99 -0.62 -1.21
O -0.69 0.34 -3.02
H 1.81 0.94 0.93
O -0.26 -1.84 -3.17
H 2.57 -1.43 1.06
C -0.37 -0.85 -2.50
C 1.53 -1.21 0.82

Structure: CO[C@@H]1CCC[C@H](C(=O)O)O1